**Reaction thermochemistry (computed, gas phase, 298.15 K, machine-learned potential, ±0.8 kcal/mol)**

{"reaction": "C=CCC(C=CC(C)(C)C)OC=C + 1,3-butadiene (C=CC=C) -> C=CCC(OC=C)C1CC=CCC1C(C)(C)C", "type": "Diels-Alder reaction with 1,3-butadiene", "heat_of_reaction_kcal_per_mol": -31.6}
{"reaction": "C=CCC(C=CC(C)(C)C)OC=C + hydrogen chloride (Cl) -> C=CCC(C=CC(C)(C)C)OCCCl", "type": "addition of hydrogen chloride to the C=C bond", "heat_of_reaction_kcal_per_mol": -12.0}
{"reaction": "C=CCC(C=CC(C)(C)C)OC=C + hydrogen ([H][H]) -> C=CCC(CCC(C)(C)C)OC=C", "type": "hydrogenation of the C=C bond", "heat_of_reaction_kcal_per_mol": -28.7}
{"reaction": "C=CCC(C=CC(C)(C)C)OC=C + chlorine (ClCl) -> C=COC(C=CC(C)(C)C)C(Cl)C=C + hydrogen chloride (Cl)", "type": "chlorination of a saturated carbon", "heat_of_reaction_kcal_per_mol": -29.5}
{"reaction": "O=C(O)C1CCCC1S + methane (C) -> CC1CCCC1S + formic acid (O=CO)", "type": "exchange of groups with methane", "heat_of_reaction_kcal_per_mol": 8.6}
{"reaction": "O=C(O)C1CCCC1S + chlorine (ClCl) -> O=C(O)C1CC(Cl)CC1S + hydrogen chloride (Cl)", "type": "chlorination of a saturated carbon", "heat_of_reaction_kcal_per_mol": -30.7}
{"reaction": "O=C(O)C1CCCC1S + methylamine (CN) -> CNC(=O)C1CCCC1S + water (O)", "type": "condensation of the acid with methylamine", "heat_of_reaction_kcal_per_mol": -7.7}
{"reaction": "O=C(O)C1CCCC1S + methanol (CO) -> COC(=O)C1CCCC1S + water (O)", "type": "esterification with methanol", "heat_of_reaction_kcal_per_mol": -5.0}
{"reaction": "CC(C)=Cc1ccc(N)cc1 + hydrogen chloride (Cl) -> CC(C)(Cl)Cc1ccc(N)cc1", "type": "addition of hydrogen chloride to the C=C bond", "heat_of_reaction_kcal_per_mol": -15.5}
{"reaction": "CC(C)=Cc1ccc(N)cc1 + hydrogen ([H][H]) -> CC(C)Cc1ccc(N)cc1", "type": "hydrogenation of the C=C bond", "heat_of_reaction_kcal_per_mol": -25.9}
{"reaction": "CC(C)=Cc1ccc(N)cc1 + nitric acid (O[N+](=O)[O-]) -> CC(C)=Cc1ccc(N)c([N+](=O)[O-])c1 + water (O)", "type": "nitration of the aromatic ring with nitric acid", "heat_of_reaction_kcal_per_mol": -32.6}
{"reaction": "CC(C)=Cc1ccc(N)cc1 + water (O) -> CC(C)(O)Cc1ccc(N)cc1", "type": "addition of water to the C=C bond", "heat_of_reaction_kcal_per_mol": -11.8}
{"reaction": "O=Cc1ccc(OP(=O)(O)O)cc1 + methanol (CO) -> COC(O)c1ccc(OP(=O)(O)O)cc1", "type": "addition of methanol to the carbonyl group", "heat_of_reaction_kcal_per_mol": -8.1}
{"reaction": "O=Cc1ccc(OP(=O)(O)O)cc1 + hydrogen peroxide (OO) -> O=C(O)c1ccc(OP(=O)(O)O)cc1 + water (O)", "type": "oxidation of the C(=O)-H group with hydrogen peroxide", "heat_of_reaction_kcal_per_mol": -87.2}
{"reaction": "O=Cc1ccc(OP(=O)(O)O)cc1 + hydrogen ([H][H]) -> O=P(O)(O)Oc1ccc(CO)cc1", "type": "hydrogenation of the C=O bond", "heat_of_reaction_kcal_per_mol": -13.6}
{"reaction": "O=Cc1ccc(OP(=O)(O)O)cc1 + hydroxylamine (NO) -> O=P(O)(O)Oc1ccc(C=NO)cc1 + water (O)", "type": "oxime formation", "heat_of_reaction_kcal_per_mol": -12.4}
{"reaction": "CCCCCCCc1ccccc1 + chlorine (ClCl) -> CCC(Cl)CCCCc1ccccc1 + hydrogen chloride (Cl)", "type": "chlorination of a saturated carbon", "heat_of_reaction_kcal_per_mol": -32.2}
{"reaction": "CCCCCCCc1ccccc1 + chlorine (ClCl) -> CCCCC(Cl)CCc1ccccc1 + hydrogen chloride (Cl)", "type": "chlorination of a saturated carbon", "heat_of_reaction_kcal_per_mol": -32.5}
{"reaction": "CCCCCCCc1ccccc1 + nitric acid (O[N+](=O)[O-]) -> CCCCCCCc1ccc([N+](=O)[O-])cc1 + water (O)", "type": "nitration of the aromatic ring with nitric acid", "heat_of_reaction_kcal_per_mol": -31.3}
{"reaction": "CCCCCCCc1ccccc1 + nitric acid (O[N+](=O)[O-]) -> CCCCCCCc1cccc([N+](=O)[O-])c1 + water (O)", "type": "nitration of the aromatic ring with nitric acid", "heat_of_reaction_kcal_per_mol": -30.4}
{"reaction": "CC(=O)Nc1cc(C(C)C)no1 + chlorine (ClCl) -> CC(=O)Nc1onc(C(C)C)c1Cl + hydrogen chloride (Cl)", "type": "chlorination of the aromatic ring", "heat_of_reaction_kcal_per_mol": -22.6}
{"reaction": "CC(=O)Nc1cc(C(C)C)no1 + methane (C) -> ethane (CC) + CCc1cc(NC(C)=O)on1", "type": "exchange of groups with methane", "heat_of_reaction_kcal_per_mol": 4.2}
{"reaction": "CC(=O)Nc1cc(C(C)C)no1 + chlorine (ClCl) -> CC(=O)Nc1cc(C(C)CCl)no1 + hydrogen chloride (Cl)", "type": "chlorination of a saturated carbon", "heat_of_reaction_kcal_per_mol": -28.0}
{"reaction": "CC(=O)Nc1cc(C(C)C)no1 + methane (C) -> ethane (CC) + CC(C)c1cc(NC=O)on1", "type": "exchange of groups with methane", "heat_of_reaction_kcal_per_mol": 11.1}